## Isomers (computed, gas phase, 298.15 K)

### C6H15N3 (±0.19 kcal/mol)

{"isomer": "NC[C@@H]1CCCN[C@H]1N", "enthalpy_above_the_lowest_of_these_kcal_per_mol": 0.0}
{"isomer": "NC[C@@H]1CCCN[C@@H]1N", "enthalpy_above_the_lowest_of_these_kcal_per_mol": 2.5}

### C12H17BFN3O3 (±0.3 kcal/mol)

{"isomer": "COc1ccn(C#C[C@@H]2CC[C@H](CCF)N2B(O)O)n1", "enthalpy_above_the_lowest_of_these_kcal_per_mol": 0.0}
{"isomer": "COc1ccn(C#C[C@@H]2CC[C@@H](CCF)N2B(O)O)n1", "enthalpy_above_the_lowest_of_these_kcal_per_mol": 0.3}

### C15H17NO2 (±0.3 kcal/mol)

{"isomer": "CC#C[C@H]1CC[C@@H](c2ccc([N+](=O)[O-])cc2)CC1", "enthalpy_above_the_lowest_of_these_kcal_per_mol": 0.0}
{"isomer": "CC#C[C@H]1CC[C@H](c2ccc([N+](=O)[O-])cc2)CC1", "enthalpy_above_the_lowest_of_these_kcal_per_mol": 0.3}

### C18H18N4O2 (±0.3 kcal/mol)

{"isomer": "N#Cc1ccnc2ccc(C(=O)N[C@H]3CC[C@@H](/C=N\\O)CC3)cc12", "enthalpy_above_the_lowest_of_these_kcal_per_mol": 0.0}
{"isomer": "N#Cc1ccnc2ccc(C(=O)N[C@H]3CC[C@H](/C=N/O)CC3)cc12", "enthalpy_above_the_lowest_of_these_kcal_per_mol": 1.4}
{"isomer": "N#Cc1ccnc2ccc(C(=O)N[C@H]3CC[C@H](/C=N\\O)CC3)cc12", "enthalpy_above_the_lowest_of_these_kcal_per_mol": 1.8}
{"isomer": "N#Cc1ccnc2ccc(C(=O)N[C@H]3CC[C@@H](/C=N/O)CC3)cc12", "enthalpy_above_the_lowest_of_these_kcal_per_mol": 2.5}

### C6H14O2Si (±0.19 kcal/mol)

{"isomer": "C[Si](C)(C)[C@@H]1O[C@H]1CO", "enthalpy_above_the_lowest_of_these_kcal_per_mol": 0.0}
{"isomer": "C[Si](C)(C)[C@@H]1O[C@@H]1CO", "enthalpy_above_the_lowest_of_these_kcal_per_mol": 1.8}

### C8H12O3 (±0.5 kcal/mol)

{"isomer": "C=C[C@@H](OC(=O)CC)C(C)=O", "enthalpy_above_the_lowest_of_these_kcal_per_mol": 0.0}
{"isomer": "COCC1=CCC[C@@H]1C(=O)O", "enthalpy_above_the_lowest_of_these_kcal_per_mol": 2.2}
{"isomer": "O=C(/C=C\\[C@@H](O)CO)C1CC1", "enthalpy_above_the_lowest_of_these_kcal_per_mol": 29.0}